# Conformers of CO[C@@H](Cl)[P@@](C)[C@]1(C)CN[C@@H]([Si](C)(C)C)C[C@@H]1C, computed (gas phase, atoms numbered as in the SMILES, hydrogens last, ±0.4 kJ/mol)

| conformer | shape | ΔE (kJ/mol) |
| --- | --- | --- |
| 1 | C1-O2-C3-Cl4 70°; O2-C3-P5-C6 -51°; C3-P5-C7-C8 45°; N10-C11-Si12-C13 175°; P5 on C7 equatorial; C8 on C7 axial; Si12 on C11 equatorial; C18 on C17 axial | 0.0 |
| 2 | C1-O2-C3-Cl4 70°; O2-C3-P5-C6 -49°; C3-P5-C7-C8 -71°; N10-C11-Si12-C13 -51°; P5 on C7 equatorial; C8 on C7 axial; Si12 on C11 equatorial; C18 on C17 axial | 2.2 |
| 3 | C1-O2-C3-Cl4 71°; O2-C3-P5-C6 67°; C3-P5-C7-C8 -35°; N10-C11-Si12-C13 56°; P5 on C7 equatorial; C8 on C7 axial; Si12 on C11 equatorial; C18 on C17 axial | 5.5 |
| 4 | C1-O2-C3-Cl4 -66°; O2-C3-P5-C6 62°; C3-P5-C7-C8 -36°; N10-C11-Si12-C13 -54°; P5 on C7 equatorial; C8 on C7 axial; Si12 on C11 equatorial; C18 on C17 axial | 6.9 |
| 5 | C1-O2-C3-Cl4 69°; O2-C3-P5-C6 176°; C3-P5-C7-C8 42°; N10-C11-Si12-C13 -65°; P5 on C7 equatorial; C8 on C7 axial; Si12 on C11 equatorial; C18 on C17 axial | 7.9 |